Geometry (calculated, gas phase, Å, at the energy minimum)

36
C13H20N2S
H -2.5129 2.0630 -1.3124
H 1.0339 1.6767 -0.7066
H -0.9832 -1.6776 3.8455
S 3.2151 -2.1042 2.5326
C 1.0096 -0.3685 -1.4411
C -1.7332 1.1434 0.4299
H -0.9512 -0.8471 0.3601
H 2.3965 0.7238 -0.1990
H 1.4761 0.8976 -3.8157
C 0.5133 1.1666 -3.3804
H 1.4970 -3.2934 3.8181
H -0.1779 1.3844 -4.1952
C -1.6025 1.5218 -1.0500
H -1.6109 2.0395 1.0473
H -1.0981 0.4350 2.9531
H -1.2033 -2.3844 2.2557
C -0.0179 0.0298 -2.5098
N 2.7224 -0.8456 1.6000
C 0.6760 0.4066 0.9962
H 0.6962 -1.3002 -0.9621
H -1.8665 -0.5643 -1.5580
C -0.7299 -1.5584 2.7924
H -0.7949 2.2358 -1.1982
C 1.6690 -2.4833 3.1272
H 1.9339 -0.6124 -1.9685
C 0.7594 -1.6135 2.5884
H -2.7492 0.7870 0.6071
H -2.0415 0.5244 -2.9044
H -0.1174 -0.8428 -3.1638
H 0.6562 2.0883 -2.8163
C -0.8213 0.0501 0.9727
C -1.4401 0.3340 -2.0126
C 1.3216 0.6852 -0.3659
C 1.4147 -0.6951 1.7209
N -1.3127 -0.3159 2.3060
H 0.7741 1.3136 1.6071

Structure: C[C@@H]1CCC[C@@H]2NCc3csnc3[C@H]2CC1

36
C13H20N2S
C 1.5297 -0.4412 1.5189
H 1.2639 -1.7173 4.5926
H -0.8480 2.2875 2.4522
H -2.0782 0.8036 -2.7454
C -0.2012 1.1847 0.8581
N 2.3912 -1.4103 1.2675
H -0.6985 1.4234 -1.8894
C -1.3733 0.5649 -1.9446
H -2.9111 -0.3451 -0.7559
H -1.0180 0.0915 3.3522
C -0.5812 -0.6670 -2.3770
C 1.4815 -1.4537 3.5699
C -1.3956 0.2342 0.6484
H -1.0771 -0.8039 0.7399
H 0.2074 1.0285 4.2036
H -0.8190 -0.1727 -4.4810
H -1.2779 -1.5107 -2.4265
C 1.1797 0.6033 0.4924
C 0.9750 -0.4207 2.8295
H -0.3569 2.0794 0.2503
C -0.0260 -0.4358 -3.7805
N -0.0754 1.6684 2.2451
H 1.8732 1.4331 0.6602
S 2.5720 -2.3384 2.6120
C -2.1737 0.4553 -0.6520
C 0.5585 -1.0610 -1.4232
H 2.4711 -0.1908 -0.9681
H 1.3342 0.9586 -1.6172
H 1.1956 -1.7707 -1.9538
H -2.1010 0.3971 1.4676
C -0.0486 0.5955 3.2366
H 0.6994 0.3802 -3.7806
H 0.1723 -1.6135 -0.5685
C 1.4247 0.1098 -0.9361
H -2.7457 1.3812 -0.5432
H 0.4771 -1.3276 -4.1540

Structure: C[C@@H]1CCC[C@H]2NCc3csnc3[C@H]2CC1

48
C16H27N3OS
H 1.8862 -3.8096 1.3316
H 0.2485 1.5252 -0.7551
C 0.4879 -1.0954 -0.3504
C -0.8070 1.5402 -1.0579
H -0.3361 -3.7865 2.2895
H -1.3319 2.9222 0.4983
H -1.4388 -1.6694 -1.0527
C -1.8167 -0.4960 0.6947
C 1.2933 1.9381 -3.2567
H -2.6421 -1.4318 2.4011
H -2.6890 2.0065 -0.1669
C -1.6434 1.9369 0.1456
C -0.9987 -0.7980 -0.5621
H -0.6760 3.4905 -1.8927
H 0.1103 -0.8105 2.5649
H -0.6037 1.1502 -3.8536
C -0.2146 2.0957 -3.4792
N 2.0248 4.2977 -3.3496
C 0.3345 -2.9452 2.4990
C 1.0788 -3.2428 3.7971
N 2.7808 4.3541 -1.0278
H 0.3847 -3.4186 4.6187
H -2.1462 1.1124 2.0881
H -2.0473 2.5527 -2.4622
H 0.9181 -0.4494 0.4172
H 0.9769 -0.8232 -1.2869
C 0.8062 -2.5709 -0.0380
N 2.3235 3.1904 -1.3665
H -1.9415 -2.5608 1.2793
H -0.4673 0.9275 1.6215
H 2.0948 -2.0971 1.6150
H 1.7804 1.7227 -4.2070
C -1.7717 -1.5943 1.7625
C -0.5281 -1.6900 2.6711
C 1.3487 -2.8582 1.3606
H 1.7138 -2.3976 4.0708
H -0.8710 -1.6718 3.7071
H 1.4960 1.1103 -2.5798
H 1.7180 -4.1202 3.6963
C -1.4911 0.8917 1.2423
C -0.9831 2.4939 -2.2235
S 2.6716 5.3677 -2.3279
H -2.8533 -0.4540 0.3429
C 1.9017 3.1682 -2.6737
H 1.5560 -2.9109 -0.7534
O -1.1849 0.2483 -1.5206
H -0.0760 -3.1911 -0.2206
H -0.3759 2.8501 -4.2506

Structure: C[C@@H]1CCC[C@@H]2O[C@@H](CCCc3nnsn3)CC[C@@H]2CC1